# Conformers of C#CN1C[C@H]2CCCC[C@@]2(C(C)(C)C)N[C@H]1C(=O)N[C@H]1CCCS1 (computed, gas phase, atoms numbered as in the SMILES, hydrogens last, ±0.1 kcal/mol)

conformer: shape, relative energy (kcal/mol)
- 1: C9-C10-C11-C12 -80°; N15-C16-C17-O18 23°; C16-C17-N19-C20 -168°; C17-N19-C20-C21 80°; C4 on C5 axial; C11 on C10 axial; N15 on C10 equatorial; hydrogen bond N15-H···O18 2.15 Å, 0.00
- 2: C9-C10-C11-C12 161°; N15-C16-C17-O18 24°; C16-C17-N19-C20 -171°; C17-N19-C20-C21 88°; C4 on C5 axial; C11 on C10 axial; N15 on C10 equatorial; hydrogen bond N15-H···O18 2.15 Å, 0.02
- 3: C9-C10-C11-C12 -79°; N15-C16-C17-O18 -58°; C16-C17-N19-C20 177°; C17-N19-C20-C21 108°; C4 on C5 axial; C11 on C10 axial; N15 on C10 equatorial, 1.27
- 4: C9-C10-C11-C12 43°; N15-C16-C17-O18 -81°; C16-C17-N19-C20 176°; C17-N19-C20-C21 99°; C4 on C5 axial; C11 on C10 axial; N15 on C10 equatorial, 2.00
- 5: C9-C10-C11-C12 -46°; N15-C16-C17-O18 10°; C16-C17-N19-C20 -174°; C17-N19-C20-C21 73°, 2.12